# Enthalpies of isomers, calculated (gas phase, 298.15 K)

## C6H9NO2 (±0.008 eV)

isomer	ΔH relative to the lowest isomer listed (eV)
N/C=C\[C@H]1C[C@H]1C(=O)O	0.096
N/C=C/[C@H]1C[C@H]1C(=O)O	0.069
N/C=C/[C@H]1C[C@@H]1C(=O)O	0.044
N/C=C\[C@H]1C[C@@H]1C(=O)O	0.000

## C11H18F2N4O3S (±0.013 eV)

isomer	ΔH relative to the lowest isomer listed (eV)
CS(=O)(=O)[C@]12CNCN[C@@H]1N[C@H](C[C@](O)(C#N)C(F)F)C2	0.268
CS(=O)(=O)[C@]12CNCN[C@@H]1N[C@H](C[C@@](O)(C#N)C(F)F)C2	0.256
CS(=O)(=O)[C@]12CNCN[C@H]1N[C@H](C[C@](O)(C#N)C(F)F)C2	0.079
CS(=O)(=O)[C@]12CNCN[C@H]1N[C@H](C[C@@](O)(C#N)C(F)F)C2	0.000

## C8H18NOP (±0.009 eV)

isomer	ΔH relative to the lowest isomer listed (eV)
COC[P@](C)[C@@H]1CCCNC1	0.034
COC[P@](C)[C@H]1CCCNC1	0.000

## C14H17N3O3S2 (±0.04 eV)

isomer	ΔH relative to the lowest isomer listed (eV)
O=C(N[C@]12OCCC[C@H]1CSCS2)c1cnccc1/C=N/O	1.790
O=S(=O)(Nc1nc2ncccc2cc1O)[C@H]1CCCCSC1	0.022
CC(C)(C)c1ccc(NS(=O)(=O)c2cc(O)ncn2)c(S)c1	0.000